# Calculated conformers of S/C=C/C=C/C=C\CCl (isolated molecules, atoms numbered as in the SMILES, hydrogens last, from a machine-learned potential, ±0.4 kJ/mol)

conformer: shape | ΔE (kJ/mol)
1: H10-S1-C2-C3 0°; C2-C3-C4-C5 180°; C4-C5-C6-C7 178°; C6-C7-C8-Cl9 114° | 0.00
2: H10-S1-C2-C3 -179°; C2-C3-C4-C5 -179°; C4-C5-C6-C7 -179°; C6-C7-C8-Cl9 -114° | 1.25
3: H10-S1-C2-C3 -172°; C2-C3-C4-C5 -180°; C4-C5-C6-C7 39°; C6-C7-C8-Cl9 -101° | 9.29
4: H10-S1-C2-C3 1°; C2-C3-C4-C5 179°; C4-C5-C6-C7 -40°; C6-C7-C8-Cl9 -134° | 12.42
5: H10-S1-C2-C3 -154°; C2-C3-C4-C5 29°; C4-C5-C6-C7 -179°; C6-C7-C8-Cl9 -113° | 12.80